Calculated geometry (gas phase, Å, at the energy minimum)

20
C7H8BrN3O
H 0.16 3.41 1.14
H 1.96 -3.33 -2.50
C -0.30 -1.38 0.75
H -0.16 2.14 -0.77
C 0.24 -1.23 -0.54
H 2.09 -1.61 -2.40
H -1.21 1.88 2.70
N -1.19 2.04 1.71
Br 0.86 0.49 -2.81
C -0.74 -0.31 1.49
O 0.16 -3.56 -0.87
C 0.69 -2.51 -1.18
C -0.69 0.99 0.97
C 0.27 0.07 -1.05
N -0.82 3.37 1.42
N 1.74 -2.47 -2.03
C -0.18 1.16 -0.32
H -1.38 3.71 0.66
H -1.14 -0.47 2.49
H -0.35 -2.38 1.14

Structure: NNc1ccc(C(N)=O)c(Br)c1

39
C12H15ClN6O5
N -3.81 -1.15 0.91
H 1.16 1.34 5.10
C 0.41 0.40 -1.53
C 3.79 1.51 -0.64
H -3.73 -0.80 -0.03
N -0.47 -0.25 0.57
N -0.96 0.49 -4.98
O 0.91 0.52 2.96
O -1.87 -0.28 -1.22
C 1.51 1.00 -3.59
O 4.83 1.89 -1.17
H 0.44 0.04 0.88
H 2.77 1.05 1.08
C -2.36 -2.07 2.79
H 4.42 1.58 1.28
C 0.35 0.52 -2.94
H -0.36 -0.08 -5.56
H -2.38 -3.12 3.05
C -2.51 -1.65 1.31
N 3.63 1.38 0.69
H -0.73 1.46 -5.15
C 2.59 1.16 -1.46
N 1.51 0.71 -0.84
C -1.45 -0.57 1.56
H 1.52 1.11 -4.66
C 2.62 1.32 -2.85
H 3.53 1.68 -3.31
H -1.60 -0.01 -3.09
N -0.77 0.17 -3.63
C 0.29 0.19 3.94
H -2.09 -2.42 0.65
O 0.46 0.68 5.16
H -4.49 -1.90 0.90
C -1.00 -1.39 2.79
Cl 0.31 -2.54 2.41
C -0.75 -0.07 -0.73
O -0.69 -0.71 3.99
H -3.05 -1.49 3.41
H -1.97 0.32 1.94

Structure: NNc1ccc(C(N)=O)nc1C(=O)N[C@H]1[C@H](N)C[C@]1(Cl)OC(=O)O

39
C12H15ClN6O5
C -1.73 2.41 -0.74
H -0.22 0.11 -0.65
N 0.43 -1.59 0.48
N 3.05 -0.29 2.66
C 0.48 -2.89 0.75
H 4.73 -0.41 3.69
O -3.90 -0.19 -1.51
Cl -2.48 3.23 0.64
C 2.24 -2.55 2.34
H 1.38 -4.47 1.87
C 1.38 -3.41 1.69
N -1.37 -3.20 -0.76
H -1.43 -2.19 -0.78
O -4.21 2.03 -1.80
C -0.20 2.21 -0.66
C 1.10 0.70 0.75
H -4.78 -0.20 -1.89
N 0.26 0.92 -0.28
N 3.77 -0.72 3.79
H 2.82 0.68 2.53
O -2.32 1.14 -0.91
H 0.25 2.95 0.00
C 1.26 -0.74 1.10
H -2.21 3.02 -2.84
C -0.10 2.64 -2.15
C -1.52 3.23 -2.03
H -1.52 4.29 -1.80
H 3.38 -0.30 4.62
H 0.79 0.98 -2.94
N -0.09 1.47 -3.01
C -0.48 -3.80 0.06
O -0.43 -5.01 0.23
C 2.20 -1.18 2.06
H 2.94 -2.91 3.08
H -0.20 1.75 -3.98
H 0.69 3.36 -2.35
H -2.08 -3.76 -1.17
O 1.68 1.60 1.35
C -3.55 1.10 -1.44

Structure: NNc1ccc(C(N)=O)nc1C(=O)N[C@H]1[C@@H](N)C[C@@]1(Cl)OC(=O)O

40
C15H21N3O
C -1.05 -0.68 2.34
H 2.50 2.84 -5.39
H -1.18 2.02 -3.47
H -1.14 -3.50 6.97
H -1.37 -2.36 1.03
C -1.80 -2.87 3.05
H 3.26 0.80 -4.37
H -2.07 -3.89 2.80
H 0.11 2.89 -2.69
C 0.67 2.04 -4.57
C -0.03 1.14 -0.89
H 2.02 3.52 -3.84
N -2.31 -3.34 5.35
H -1.54 -0.80 5.72
C 1.56 0.17 -2.47
H 2.49 1.84 -1.75
N -2.00 -3.04 6.69
C 3.06 1.65 -3.71
C -0.49 0.06 0.01
C -1.50 -1.13 4.69
C 0.15 0.78 -2.35
H 1.68 -0.57 -1.68
N 2.67 1.11 -2.42
C -1.40 -2.01 2.05
H -0.71 -0.90 -0.44
H -2.75 -3.35 7.27
H -0.37 1.27 1.68
O 0.27 2.25 -0.47
H 0.69 1.05 -5.05
H -0.55 -0.02 -2.59
H -0.84 0.75 3.92
C 2.08 2.59 -4.41
C -0.11 1.99 -3.26
H 4.02 2.17 -3.58
H 0.13 2.69 -5.26
C -0.62 0.27 1.33
H -2.17 -4.31 5.09
C -1.85 -2.45 4.38
H 1.63 -0.38 -3.41
C -1.11 -0.27 3.68

Structure: NNc1ccc(/C=C/C(=O)[C@H]2CCCCNC2)cc1